Computed geometry (gas phase, Å, at the energy minimum):

c1cncc(CNc2nnn[nH]2)c1, C7H8N6:

21
c1cncc(CNc2nnn[nH]2)c1 C7H8N6
H 2.477 0.496 0.401
H -1.025 1.459 -0.512
N 1.464 -0.802 -0.845
H 1.502 -1.615 -0.251
H 0.520 -2.987 -2.334
C -1.841 1.232 1.473
C -1.558 0.810 2.767
N -0.064 0.097 -2.459
H 1.537 -0.121 2.531
C 0.575 0.259 2.204
C 0.561 -0.898 -1.867
C 0.398 0.641 0.876
N -0.370 0.331 3.144
N 0.216 -2.042 -2.482
C 1.518 0.468 -0.113
N -0.642 -1.745 -3.492
H -2.820 1.619 1.231
C -0.847 1.149 0.508
N -0.793 -0.475 -3.463
H -2.315 0.862 3.538
H 1.507 1.263 -0.855

Rotational constants (GHz): 1.897, 0.466, 0.421

C[C@H]1[C@H](C(F)F)[C@H](N)C[C@@H]1C(F)F, C8H13F4N:

26
C[C@H]1[C@H](C(F)F)[C@H](N)C[C@@H]1C(F)F C8H13F4N
C 0.998 -0.499 0.829
H -1.065 1.582 0.672
F 1.174 -2.839 0.797
C -0.529 -0.520 0.573
H -1.129 -0.023 2.586
N 0.645 0.456 -2.018
H 0.493 2.318 -0.974
C 1.515 0.820 0.231
C 1.660 -1.704 0.217
F -2.130 1.942 -1.719
H 0.035 0.805 -2.748
C 0.467 1.241 -0.791
H -2.403 -0.784 1.633
H -1.958 -0.040 -1.744
H 2.511 0.726 -0.203
F 3.000 -1.686 0.463
H -1.065 -1.756 2.256
H -0.745 -1.310 -0.152
C -1.334 -0.788 1.835
C -0.835 0.834 -0.093
F -3.171 0.623 -0.319
H 1.209 -0.550 1.899
H 1.574 1.577 1.012
H 1.588 0.583 -2.362
H 1.512 -1.782 -0.859
C -2.015 0.773 -1.021

Rotational constants (GHz): 1.311, 0.502, 0.416

C[C@H]1[C@H](C(F)F)[C@@H](N)C[C@H]1C(F)F, C8H13F4N:

26
C[C@H]1[C@H](C(F)F)[C@@H](N)C[C@H]1C(F)F C8H13F4N
C 1.690 -1.400 1.029
C 1.540 0.627 -0.450
H -0.022 1.420 -1.717
C 1.151 -0.856 -0.269
H 2.029 0.999 0.452
H -0.730 0.642 1.121
C -1.072 -2.034 0.399
H -0.663 -3.000 0.100
H 1.585 -1.485 -1.047
N 0.173 2.768 -0.173
H 2.234 0.775 -1.276
F -3.139 0.253 0.411
H 0.742 3.370 -0.752
F 1.238 -0.669 2.092
H -0.638 -1.013 -1.420
C 0.224 1.396 -0.653
F -2.472 0.588 -1.645
H -2.139 -2.046 0.192
F 3.048 -1.301 1.044
C -0.397 -0.902 -0.360
H -0.945 -1.925 1.476
H 0.550 2.823 0.766
C -0.817 0.513 0.038
C -2.216 0.915 -0.344
H 1.433 -2.440 1.216
H -2.386 1.983 -0.230

Rotational constants (GHz): 1.208, 0.543, 0.451

FC(F)(F)O[C@H]1CC[C@H]1[C@@H]1CO1, C7H9F3O2:

21
FC(F)(F)O[C@H]1CC[C@H]1[C@@H]1CO1 C7H9F3O2
F 0.309 -0.539 2.776
H -1.172 0.963 -2.069
O -2.359 -1.180 -0.919
O 1.429 -0.366 0.859
H 1.555 1.876 -1.316
F 2.160 0.544 2.755
C 0.647 0.741 0.392
C 1.514 -0.482 2.188
C -1.220 -0.931 -0.092
H -1.534 0.938 0.852
C -0.856 0.512 0.113
H 0.815 1.601 1.039
H -0.904 2.375 -1.039
H -0.689 -1.135 -2.231
H -1.203 -1.532 0.811
C -0.655 1.327 -1.185
C -1.080 -1.644 -1.360
F 2.169 -1.591 2.474
C 0.868 1.069 -1.081
H -0.954 -2.718 -1.346
H 1.160 0.170 -1.621

Rotational constants (GHz): 1.644, 0.619, 0.533